## Conformers of C#CCCSC(=O)CCCl (calculated, isolated molecules, atoms numbered as in the SMILES, hydrogens last, ±0.4 kJ/mol)

| conformer | shape | energy above the lowest (kJ/mol) |
| --- | --- | --- |
| 1 | C2-C3-C4-S5 178°; C3-C4-S5-C6 79°; C4-S5-C6-O7 0°; S5-C6-C8-C9 136°; C6-C8-C9-Cl10 -67° | 0.00 |
| 2 | C2-C3-C4-S5 -178°; C3-C4-S5-C6 -78°; C4-S5-C6-O7 -2°; S5-C6-C8-C9 141°; C6-C8-C9-Cl10 -69° | 0.91 |
| 3 | C2-C3-C4-S5 63°; C3-C4-S5-C6 78°; C4-S5-C6-O7 2°; S5-C6-C8-C9 -145°; C6-C8-C9-Cl10 70° | 1.16 |
| 4 | C2-C3-C4-S5 -63°; C3-C4-S5-C6 -79°; C4-S5-C6-O7 -1°; S5-C6-C8-C9 179°; C6-C8-C9-Cl10 -180° | 2.32 |
| 5 | C2-C3-C4-S5 -64°; C3-C4-S5-C6 -79°; C4-S5-C6-O7 -3°; S5-C6-C8-C9 147°; C6-C8-C9-Cl10 178° | 2.39 |